Vibrations, computed (isolated molecules, harmonic)

CS(=O)(=O)[C@]1(OC(F)(F)F)CS[C@H](O)[C@H]2CCCC[C@@H]2[C@@H]1C=O, C13H19F3O5S2:

Harmonic vibrations (cm^-1): 42, 43, 55, 65, 82, 92, 115, 125, 135, 148, 165, 173, 199, 202, 210, 236, 260, 269, 274, 288, 292, 307, 332, 344, 360, 380, 391, 424, 450, 461, 483, 499, 501, 516, 530, 562, 577, 619, 630, 656, 698, 714, 734, 763, 787, 810, 855, 873, 888, 902, 905, 931, 946, 974, 979, 985, 994, 1026, 1043, 1078, 1090, 1095, 1099, 1116, 1138, 1140, 1166, 1176, 1197, 1223, 1231, 1250, 1257, 1263, 1268, 1288, 1291, 1295, 1307, 1319, 1332, 1336, 1351, 1354, 1372, 1377, 1380, 1384, 1388, 1396, 1415, 1428, 1440, 1460, 1468, 1481, 1489, 1498, 1508, 1519, 1755, 3019, 3028, 3029, 3033, 3037, 3042, 3051, 3060, 3064, 3066, 3070, 3085, 3094, 3098, 3099, 3159, 3165, 3183, 3808
Zero-point energy: 8.921 eV
Entropy at 298.15 K (vibrations below 60 cm^-1 counted as 60): 649.3 J/(mol K)
Rotational constants (GHz): 0.318, 0.201, 0.178

C=CCC(=N)C=O, C5H7NO:

Harmonic vibrations (cm^-1): 54, 80, 148, 195, 277, 410, 445, 493, 616, 667, 823, 869, 953, 955, 980, 1026, 1046, 1106, 1139, 1247, 1296, 1328, 1370, 1422, 1454, 1476, 1682, 1697, 1762, 2991, 3046, 3090, 3145, 3155, 3240, 3428
Zero-point energy: 3.044 eV
Entropy at 298.15 K (vibrations below 60 cm^-1 counted as 60): 361.6 J/(mol K)
Rotational constants (GHz): 5.954, 1.537, 1.282

O[C@@H]1C=C[C@H](CCl)C=C1, C7H9ClO:

Harmonic vibrations (cm^-1): 36, 97, 148, 252, 271, 323, 414, 418, 502, 554, 573, 663, 707, 752, 764, 884, 896, 897, 958, 998, 1002, 1038, 1041, 1070, 1114, 1182, 1202, 1214, 1250, 1260, 1332, 1367, 1398, 1418, 1426, 1450, 1488, 1691, 1732, 2992, 3062, 3086, 3149, 3153, 3154, 3183, 3184, 3790
Zero-point energy: 4.001 eV
Entropy at 298.15 K (vibrations below 60 cm^-1 counted as 60): 382.5 J/(mol K)
Rotational constants (GHz): 2.038, 1.121, 0.995

O[C@@H]1C=C[C@@H](CCl)C=C1, C7H9ClO:

Harmonic vibrations (cm^-1): 47, 101, 157, 188, 264, 334, 379, 416, 476, 505, 575, 648, 741, 765, 788, 821, 888, 935, 976, 1000, 1010, 1037, 1060, 1088, 1126, 1182, 1187, 1217, 1249, 1274, 1335, 1362, 1390, 1412, 1420, 1450, 1488, 1683, 1726, 3014, 3051, 3085, 3150, 3153, 3169, 3181, 3189, 3814
Zero-point energy: 3.999 eV
Entropy at 298.15 K (vibrations below 60 cm^-1 counted as 60): 386.4 J/(mol K)
Rotational constants (GHz): 3.868, 0.682, 0.607

CC[C@H]1NCC[C@H](CCc2cc(F)c[nH]2)S1, C12H19FN2S:

Harmonic vibrations (cm^-1): 25, 47, 63, 92, 104, 127, 159, 186, 229, 247, 253, 295, 306, 325, 338, 378, 422, 430, 442, 484, 505, 561, 569, 598, 620, 647, 681, 702, 711, 725, 757, 791, 809, 842, 890, 910, 935, 956, 978, 996, 1014, 1015, 1046, 1067, 1093, 1105, 1109, 1130, 1139, 1154, 1185, 1192, 1214, 1218, 1245, 1278, 1286, 1302, 1321, 1328, 1335, 1346, 1374, 1377, 1383, 1399, 1410, 1416, 1460, 1470, 1481, 1486, 1487, 1491, 1493, 1507, 1513, 1518, 1562, 1642, 2954, 3025, 3028, 3032, 3035, 3045, 3047, 3050, 3075, 3083, 3085, 3090, 3100, 3108, 3118, 3263, 3287, 3532, 3600
Zero-point energy: 8.201 eV
Entropy at 298.15 K (vibrations below 60 cm^-1 counted as 60): 525.0 J/(mol K)
Rotational constants (GHz): 0.728, 0.292, 0.248